# Bond strengths (calculated, isolated molecules, 298.15 K, some bonds left out, ±0.5 kcal/mol)

## OC1CN(Br)CCO1

| bond | radicals formed | bond dissociation enthalpy (kcal/mol) |
| --- | --- | --- |
| Br-N | OC1C[N]CCO1 + bromine atom, [Br] | 48.4 |
| C-H | O[C]1CN(Br)CCO1 + hydrogen atom, [H] | 95.9 |
| C-H | OC1CN(Br)C[CH]O1 + hydrogen atom, [H] | 96.8 |
| C-O | hydroxyl radical, [OH] + BrN1C[CH]OCC1 | 99.5 |
| O-H | [O]C1CN(Br)CCO1 + hydrogen atom, [H] | 105.2 |

## C=COC(=O)CCCl

| bond | radicals formed | bond dissociation enthalpy (kcal/mol) |
| --- | --- | --- |
| C-O | C=C[O] + O=[C]CCCl | 76.5 |
| C-Cl | [CH2]CC(=O)OC=C + chlorine atom, [Cl] | 84.0 |
| C-C | [CH2]C(=O)OC=C + [CH2]Cl | 84.1 |
| C-C | C=CO[C]=O + [CH2]CCl | 92.7 |
| C-H | C=COC(=O)[CH]CCl + hydrogen atom, [H] | 94.9 |
| C-H | C=COC(=O)C[CH]Cl + hydrogen atom, [H] | 98.0 |
| C-O | vinyl radical, [CH]=C + [O]C(=O)CCCl | 101.8 |
| C-H | C=[C]OC(=O)CCCl + hydrogen atom, [H] | 113.2 |
| C-H | [CH]=COC(=O)CCCl + hydrogen atom, [H] | 114.4 |

## COc1nn[nH]n1

| bond | radicals formed | bond dissociation enthalpy (kcal/mol) |
| --- | --- | --- |
| C-O | methyl radical, [CH3] + [O]c1nn[nH]n1 | 71.0 |
| C-H | [CH2]Oc1nn[nH]n1 + hydrogen atom, [H] | 99.7 |
| N-H | COC1=N[N]N=N1 + hydrogen atom, [H] | 101.6 |
| C-O | methoxy radical, C[O] + [c]1nn[nH]n1 | 112.2 |

## CC(=O)CCC(C)N

| bond | radicals formed | bond dissociation enthalpy (kcal/mol) |
| --- | --- | --- |
| C-C | CC(=O)CC[CH]N + methyl radical, [CH3] | 83.2 |
| C-C | [CH2]CC(C)=O + C[CH]N | 84.0 |
| C-C | acetyl radical, C[C]=O + [CH2]CC(C)N | 84.6 |
| C-C | methyl radical, [CH3] + CC(N)CC[C]=O | 85.2 |
| C-C | [CH2]C(C)=O + [CH2]C(C)N | 86.0 |
| C-N | C[CH]CCC(C)=O + amino radical, [NH2] | 87.7 |
| C-H | C[C](N)CCC(C)=O + hydrogen atom, [H] | 91.8 |
| C-H | CC(=O)[CH]CC(C)N + hydrogen atom, [H] | 92.5 |
| C-H | [CH2]C(=O)CCC(C)N + hydrogen atom, [H] | 97.1 |
| C-H | CC(=O)C[CH]C(C)N + hydrogen atom, [H] | 100.1 |
| N-H | CC(=O)CCC(C)[NH] + hydrogen atom, [H] | 100.5 |
| C-H | [CH2]C(N)CCC(C)=O + hydrogen atom, [H] | 101.9 |